## Electron affinities of radicals, computed (gas phase, 298.15 K, ±0.02 eV)

radical: anion; electron affinity (eV)
- NC(=O)[C](Cl)CCO: NC(=O)[C-](Cl)CCO; 2.064
- [NH]C(=O)c1ncccc1F: [NH-]C(=O)c1ncccc1F; 3.097
- [NH]C(=O)C(Cl)CCO: [NH-]C(=O)C(Cl)CCO; 3.601